Calculated reaction enthalpies from bond strengths (isolated molecules, 298.15 K, bond dissociation enthalpies in kcal/mol, ±0.6 kcal/mol):

COC(=O)C1CCCCC1OC(C)=O + hydrogen sulfide, S → CC(=O)OS + methoxycarbonylcyclohexane, COC(=O)C1CCCCC1
Broken: O-C in COC(=O)C1CCCCC1OC(C)=O 91.4, S-H in hydrogen sulfide, S 90.9
Formed: O-S in CC(=O)OS 61.0, C-H in methoxycarbonylcyclohexane, COC(=O)C1CCCCC1 99.7
ΔH = 182.3 - 160.7 = 21.6 kcal/mol

COC(=O)C1CCCCC1c1ccccc1 + hydrogen fluoride, F → FC1CCCCC1c1ccccc1 + methyl formate, COC=O
Broken: C-C in COC(=O)C1CCCCC1c1ccccc1 93.4, F-H in hydrogen fluoride, F 136.3
Formed: C-F in FC1CCCCC1c1ccccc1 114.6, C-H in methyl formate, COC=O 99.4
ΔH = 229.7 - 214.0 = 15.7 kcal/mol